Deprotonation enthalpies (calculated, isolated molecules, 298.15 K, machine-learned potential, ±0.6 kcal/mol)

**NC(=O)c1ccc2c(S)c[nH]c2c1**

ion formed: atom | deprotonation enthalpy (kcal/mol)
- NC(=O)c1ccc2c(S)c[n-]c2c1: N | 335.4
- NC(=O)c1ccc2c([S-])c[nH]c2c1: S | 338.6
- [NH-]C(=O)c1ccc2c(S)c[nH]c2c1: N | 353.4

**CC(C)CC=Cc1cccc(C(=O)O)c1**

- CC(C)CC=Cc1cccc(C(=O)[O-])c1: O | 339.3